Calculated electron affinities of radicals (isolated molecules, 298.15 K, from a machine-learned potential, ±0.02 eV):

radical            anion               electron affinity (eV)
C=CCC(=O)[C]1CC1   C=CCC(=O)[C-]1CC1   1.828
C=C[CH]C(=O)C1CC1  C=C[CH-]C(=O)C1CC1  1.848
CC#CC(=O)[C]1CC1   CC#CC(=O)[C-]1CC1   1.897